Calculated electron affinities of radicals (isolated molecules, 298.15 K, machine-learned potential, ±0.5 kcal/mol)

| radical | anion | electron affinity (kcal/mol) |
| --- | --- | --- |
| C=C([O])C=CCC#N | C=C([O-])C=CCC#N | 55.9 |
| C=C(O)C=C[CH]C#N | C=C(O)C=C[CH-]C#N | 43.9 |
| C=C([O])C=COC | C=C([O-])C=COC | 43.3 |